**Hydrolysis of the C(=O)-O bond with O by substituent, computed (gas phase, 298.15 K, ±0.6 kcal/mol)**

| substituent | molecule | product | reaction enthalpy (kcal/mol) |
| --- | --- | --- | --- |
| chloro | O=C(COO)OCCl | O=C(O)COO + OCCl | -1.3 |
| acetyl | CC(=O)COC(=O)COO | CC(=O)CO + O=C(O)COO | 1.1 |
| vinyl | C=CCOC(=O)COO | C=CCO + O=C(O)COO | 4.1 |
| amino | NCOC(=O)COO | NCO + O=C(O)COO | 4.4 |
| dimethylamino | CN(C)COC(=O)COO | CN(C)CO + O=C(O)COO | 4.8 |
| H | COC(=O)COO | CO + O=C(O)COO | 5.3 |
| methyl | CCOC(=O)COO | CCO + O=C(O)COO | 5.3 |